Calculated reaction thermochemistry (gas phase, 298.15 K, ±4 kJ/mol)

reaction	type	heat of reaction (kJ/mol)
C[Si](C)(C)CNC(=O)COc1ccc([N+](=O)[O-])cc1 + water, O -> C[Si](C)(C)CNC(=O)COc1ccccc1 + nitric acid, O[N+](=O)[O-]	reverse of the nitration of the aromatic ring with nitric acid	127
C[Si](C)(CCl)CNC(=O)COc1ccccc1 + hydrogen chloride, Cl -> C[Si](C)(C)CNC(=O)COc1ccccc1 + chlorine, ClCl	reverse of the chlorination of a saturated carbon	115
C[Si](C)(C)CNC(=O)C(Cl)Oc1ccccc1 + hydrogen chloride, Cl -> C[Si](C)(C)CNC(=O)COc1ccccc1 + chlorine, ClCl	reverse of the chlorination of a saturated carbon	114
CCOc1ccccc1 + C[Si](C)(C)CNC=O -> C[Si](C)(C)CNC(=O)COc1ccccc1 + methane, C	reverse of the exchange of groups with methane	-41
C[Si](C)(C)CNC(=O)COc1ccc(Cl)cc1 + hydrogen chloride, Cl -> C[Si](C)(C)CNC(=O)COc1ccccc1 + chlorine, ClCl	reverse of the chlorination of the aromatic ring	121
C[Si](C)(C)CNC(=O)COc1cccc([N+](=O)[O-])c1 + water, O -> C[Si](C)(C)CNC(=O)COc1ccccc1 + nitric acid, O[N+](=O)[O-]	reverse of the nitration of the aromatic ring with nitric acid	118
CC(=O)NC[Si](C)(C)C + anisole, COc1ccccc1 -> C[Si](C)(C)CNC(=O)COc1ccccc1 + methane, C	reverse of the exchange of groups with methane	-30
C[Si](C)(C)CN + O=C(O)COc1ccccc1 -> C[Si](C)(C)CNC(=O)COc1ccccc1 + water, O	reverse of the hydrolysis of the C(=O)-N bond	-57
Cc1ccc(CC(=O)NCC2CO2)c([N+](=O)[O-])c1 + water, O -> Cc1ccc(CC(=O)NCC2CO2)cc1 + nitric acid, O[N+](=O)[O-]	reverse of the nitration of the aromatic ring with nitric acid	123
Cc1ccc(CC(=O)NCC2(Cl)CO2)cc1 + hydrogen chloride, Cl -> Cc1ccc(CC(=O)NCC2CO2)cc1 + chlorine, ClCl	reverse of the chlorination of a saturated carbon	134
Cc1ccc(CC(=O)NCC2CO2)c(Cl)c1 + hydrogen chloride, Cl -> Cc1ccc(CC(=O)NCC2CO2)cc1 + chlorine, ClCl	reverse of the chlorination of the aromatic ring	128
Cc1ccc(CC(=O)NCC2CO2)cc1[N+](=O)[O-] + water, O -> Cc1ccc(CC(=O)NCC2CO2)cc1 + nitric acid, O[N+](=O)[O-]	reverse of the nitration of the aromatic ring with nitric acid	116
methyloxirane, CC1CO1 + CNC(=O)Cc1ccc(C)cc1 -> Cc1ccc(CC(=O)NCC2CO2)cc1 + methane, C	reverse of the exchange of groups with methane	-21
Cc1ccc(CC(=O)O)cc1 + aminomethyloxirane, NCC1CO1 -> Cc1ccc(CC(=O)NCC2CO2)cc1 + water, O	reverse of the hydrolysis of the C(=O)-N bond	-35
Cc1ccc(C(Cl)C(=O)NCC2CO2)cc1 + hydrogen chloride, Cl -> Cc1ccc(CC(=O)NCC2CO2)cc1 + chlorine, ClCl	reverse of the chlorination of a saturated carbon	115
CCc1ccc(C)cc1 + O=CNCC1CO1 -> Cc1ccc(CC(=O)NCC2CO2)cc1 + methane, C	reverse of the exchange of groups with methane	-41
Cc1ccc(CC(=O)NCCO)c(Cl)c1 + hydrogen chloride, Cl -> Cc1ccc(CC(=O)NCCO)cc1 + chlorine, ClCl	reverse of the chlorination of the aromatic ring	123
Cc1ccc(CC(=O)NCC(O)Cl)cc1 + hydrogen chloride, Cl -> Cc1ccc(CC(=O)NCCO)cc1 + chlorine, ClCl	reverse of the chlorination of a saturated carbon	140
Cc1ccc(CC(=O)NCC=O)cc1 + hydrogen, [H][H] -> Cc1ccc(CC(=O)NCCO)cc1	reverse of the loss of hydrogen from the alcohol	-79
Cc1ccc(CC(=O)NCCO)cc1[N+](=O)[O-] + water, O -> Cc1ccc(CC(=O)NCCO)cc1 + nitric acid, O[N+](=O)[O-]	reverse of the nitration of the aromatic ring with nitric acid	120
CCc1ccc(C)cc1 + O=CNCCO -> Cc1ccc(CC(=O)NCCO)cc1 + methane, C	reverse of the exchange of groups with methane	-43
Cc1ccc(CC(=O)NCCO)cc1Cl + hydrogen chloride, Cl -> Cc1ccc(CC(=O)NCCO)cc1 + chlorine, ClCl	reverse of the chlorination of the aromatic ring	125
O=C(Cc1ccc(CCl)cc1)NCCO + hydrogen chloride, Cl -> Cc1ccc(CC(=O)NCCO)cc1 + chlorine, ClCl	reverse of the chlorination of a saturated carbon	112
C=CNC(=O)Cc1ccc(C)cc1 + water, O -> Cc1ccc(CC(=O)NCCO)cc1	reverse of the loss of water	-31